# Computed electron affinities of radicals (gas phase, 298.15 K, from a machine-learned potential, ±1.8 kJ/mol)

radical: anion; electron affinity (kJ/mol)
- COC(=O)[C]1C=C1: COC(=O)[C-]1C=C1; 73